## Isomers of C13H12O2, computed (gas phase, 298.15 K, ±1 kJ/mol)

| isomer | enthalpy above the lowest of these (kJ/mol) |
| --- | --- |
| C#CCCOC(=O)/C=C/c1ccccc1 | 0.0 |
| C#CCCOC(=O)/C=C\c1ccccc1 | 22.2 |